Conformers (computed, gas phase, atoms numbered as in the SMILES, hydrogens last, from a machine-learned potential, ±0.1 kcal/mol)

CS(=O)(=O)[C@@H]1C[C@@H](NN)C[C@@H]1N:

conformer: shape, relative energy (kcal/mol)
- 1: C1-S2-C5-C6 -164°; C6-C7-N8-N9 -71°; C7-N8-N9-H21 -84°; C10-C11-N12-H26 72°; hydrogen bond N12-H···O3 2.29 Å, 0.00
- 2: C1-S2-C5-C6 -159°; C6-C7-N8-N9 -169°; C7-N8-N9-H21 -85°; C10-C11-N12-H26 -41°, 0.92
- 3: C1-S2-C5-C6 -61°; C6-C7-N8-N9 -73°; C7-N8-N9-H21 160°; C10-C11-N12-H26 -166°; hydrogen bond N12-H···O4 2.25 Å, 1.72
- 4: C1-S2-C5-C6 -176°; C6-C7-N8-N9 -77°; C7-N8-N9-H21 -30°; C10-C11-N12-H26 -163°; hydrogen bond N12-H···O3 2.14 Å, 1.88

CS(=O)(=O)[C@@H]1C[C@@H](NN)C[C@H]1N:

- 1: C1-S2-C5-C6 -72°; C6-C7-N8-N9 -74°; C7-N8-N9-H21 -31°; C10-C11-N12-H26 -177°, 0.00
- 2: C1-S2-C5-C6 -71°; C6-C7-N8-N9 -179°; C7-N8-N9-H21 -32°; C10-C11-N12-H26 -177°, 0.64
- 3: C1-S2-C5-C6 -71°; C6-C7-N8-N9 -178°; C7-N8-N9-H21 155°; C10-C11-N12-H26 -62°, 0.86
- 4: C1-S2-C5-C6 179°; C6-C7-N8-N9 52°; C7-N8-N9-H21 148°; C10-C11-N12-H26 -66°, 0.89
- 5: C1-S2-C5-C6 -178°; C6-C7-N8-N9 -180°; C7-N8-N9-H21 -31°; C10-C11-N12-H26 51°, 1.60

CS(=O)(=O)[C@@H]1C[C@H](NN)C[C@@H]1N:

- 1: C1-S2-C5-C6 -157°; C6-C7-N8-N9 -65°; C7-N8-N9-H21 -28°; C10-C11-N12-H26 -41°, 0.00
- 2: C1-S2-C5-C6 -163°; C6-C7-N8-N9 -179°; C7-N8-N9-H21 -86°; C10-C11-N12-H26 71°, 0.27
- 3: C1-S2-C5-C6 -164°; C6-C7-N8-N9 58°; C7-N8-N9-H21 -34°; C10-C11-N12-H26 71°, 0.39
- 4: C1-S2-C5-C6 -166°; C6-C7-N8-N9 172°; C7-N8-N9-H21 -89°; C10-C11-N12-H26 -48°, 0.62
- 5: C1-S2-C5-C6 -164°; C6-C7-N8-N9 69°; C7-N8-N9-H21 -153°; C10-C11-N12-H26 70°; hydrogen bond N12-H···O3 2.28 Å, 0.74

NC[C@@H]1NCCC[C@@H]2CC[C@@H](F)C[C@H]21:

- 1: H15-N1-C2-C3 -69°; N1-C2-C3-N4 -52°; C7 on C8 equatorial; F12 on C11 equatorial; C3 on C14 equatorial; hydrogen bond N4-H···N1 2.19 Å, 0.00
- 2: H15-N1-C2-C3 170°; N1-C2-C3-N4 -61°; C7 on C8 equatorial; F12 on C11 equatorial; C3 on C14 equatorial, 0.83
- 3: H15-N1-C2-C3 -169°; N1-C2-C3-N4 -53°; C7 on C8 equatorial; F12 on C11 equatorial; C3 on C14 equatorial, 1.26
- 4: H15-N1-C2-C3 55°; N1-C2-C3-N4 -163°; C7 on C8 equatorial; F12 on C11 equatorial; C3 on C14 equatorial, 3.23
- 5: H15-N1-C2-C3 -70°; N1-C2-C3-N4 -59°, 3.44